Distorted molecules: calculated positions (Å) and forces (eV/Å, ±0.009); atoms in the order of the SMILES, hydrogens last

# NCSC(=O)Cc1ccc(N)cc1

Energy above the relaxed shape: 7.192 eV

atom x y z Fx Fy Fz
N1 1.465 3.088 -1.987 -0.509 -5.774 0.634
C2 0.792 3.592 -0.791 1.301 5.693 -4.007
S3 0.362 2.795 0.679 1.486 0.729 0.305
C4 -0.871 2.002 -0.069 -4.990 -4.510 1.469
O5 -1.367 2.047 -1.171 0.974 0.500 0.122
C6 -1.606 0.856 1.082 3.349 -0.248 -6.629
C7 -1.039 -0.473 0.762 -0.385 2.292 -2.683
C8 -1.147 -1.175 -0.438 -5.176 2.698 -1.175
C9 -0.485 -2.308 -0.622 -3.841 -2.363 -7.420
C10 0.453 -2.823 0.152 1.160 -4.091 0.312
N11 0.957 -4.063 0.181 -2.643 -3.873 -7.168
C12 0.657 -2.160 1.208 4.108 5.739 8.415
C13 0.051 -0.831 1.367 5.351 -3.070 8.165
H14 0.700 2.368 -2.312 2.076 1.406 0.000
H15 2.211 2.426 -1.605 -0.755 0.966 -1.103
H16 1.465 4.455 -0.675 -0.276 -0.072 1.595
H17 0.048 4.139 -1.477 -0.638 -0.686 2.510
H18 -2.562 0.812 0.829 -4.398 0.785 -0.223
H19 -1.214 1.099 1.933 1.035 1.772 5.407
H20 -2.063 -0.813 -1.148 2.496 -1.226 1.416
H21 -0.952 -2.881 -1.547 1.610 0.756 1.762
H22 1.479 -4.683 0.688 1.664 -0.090 2.582
H23 0.564 -4.681 -0.607 0.837 1.463 1.492
H24 1.542 -2.667 2.061 -2.900 2.063 -2.500
H25 0.377 -0.359 2.491 -0.938 -0.857 -3.275

Bond to hydrogen, length, relaxed length, force on H away from its neighbour:
N1–H14 1.100 1.010 -2.365
N1–H15 1.068 1.011 -1.521
C2–H16 1.101 1.087 -0.057
C2–H17 1.150 1.086 -1.410
C6–H18 0.990 1.090 4.270
C6–H19 0.968 1.090 5.618
C8–H20 1.214 1.082 -3.077
C9–H21 1.184 1.083 -2.377
N11–H22 0.956 1.007 2.336
N11–H23 1.076 1.006 -2.239
C12–H24 1.330 1.082 -4.321
C13–H25 1.262 1.083 -3.480

# C[C@H]([SiH3])C=O

Energy above the relaxed shape: 0.224 eV

atom x y z Fx Fy Fz
C1 1.363 -0.507 0.166 -1.195 -3.772 1.035
C2 -0.050 -0.330 -0.398 -0.272 0.410 1.289
Si3 -0.506 1.508 -0.227 -0.249 -0.261 -1.041
C4 -1.100 -1.143 0.350 0.203 0.348 -0.975
O5 -0.911 -1.714 1.389 0.118 -0.128 0.449
H6 1.644 -1.615 0.075 -0.364 1.311 0.102
H7 1.455 -0.332 1.243 -0.239 0.385 -0.345
H8 2.079 -0.016 -0.378 1.617 1.557 -1.166
H9 -0.134 -0.578 -1.448 0.083 -0.078 -0.319
H10 -0.410 1.902 1.164 0.051 0.158 0.430
H11 0.425 2.301 -1.089 -0.209 -0.156 0.283
H12 -1.898 1.673 -0.733 0.191 0.143 0.145
H13 -2.100 -1.190 -0.143 0.266 0.081 0.112

Bond to hydrogen, length, relaxed length, force on H away from its neighbour:
C1–H6 1.147 1.089 -1.364
C1–H7 1.095 1.089 -0.298
C1–H8 1.025 1.089 2.495
C2–H9 1.082 1.096 0.321
Si3–H10 1.449 1.474 0.459
Si3–H11 1.496 1.473 -0.376
Si3–H12 1.490 1.477 -0.212
C4–H13 1.116 1.106 -0.291

# C=C[C@H](CC#N)O/C=C/OC

Energy above the relaxed shape: 7.174 eV

atom x y z Fx Fy Fz
C1 -3.138 0.116 -1.495 -9.980 4.963 -9.791
C2 -2.692 -0.173 -0.431 11.803 -5.262 7.179
C3 -1.025 -0.381 -0.387 -0.359 5.724 -2.833
C4 -0.180 -1.590 -0.679 -8.392 -1.157 -4.043
C5 -0.473 -1.946 -2.186 -0.376 -0.589 -2.811
N6 -0.692 -2.245 -3.333 0.853 1.215 4.566
O7 -0.718 0.279 0.801 0.681 -0.818 1.554
C8 0.589 0.666 0.855 1.379 -1.268 4.108
C9 1.346 0.248 1.965 2.401 2.264 -2.275
O10 2.805 0.755 2.274 -7.677 -7.479 3.061
C11 3.099 1.491 1.304 5.782 5.083 -2.111
H12 -2.981 0.789 -2.443 0.602 -1.817 2.187
H13 -4.291 0.006 -1.241 1.364 0.319 -1.820
H14 -2.796 -0.931 0.250 -2.777 -0.962 2.128
H15 -0.693 0.363 -1.194 -0.372 -0.624 0.521
H16 -0.774 -2.341 -0.251 0.780 -2.023 1.549
H17 0.773 -1.459 -0.657 5.904 0.431 1.270
H18 0.849 1.387 0.133 0.634 0.791 -0.637
H19 1.239 -0.597 2.563 -1.016 -0.951 0.977
H20 4.071 1.775 1.660 1.307 1.154 -0.622
H21 2.589 2.358 1.299 -2.267 3.418 0.000
H22 3.280 1.345 0.292 -0.273 -2.416 -2.158

Bond to hydrogen, length, relaxed length, force on H away from its neighbour:
C1–H12 1.173 1.082 -2.729
C1–H13 1.186 1.079 -1.746
C2–H14 1.024 1.084 2.409
C3–H15 1.147 1.095 -0.879
C4–H16 1.049 1.091 1.639
C4–H17 0.962 1.090 5.935
C8–H18 1.053 1.082 1.135
C9–H19 1.041 1.080 1.438
C11–H20 1.073 1.084 1.283
C11–H21 1.006 1.092 4.095
C11–H22 1.038 1.091 2.395